Acidities (computed, isolated molecules, 298.15 K, from a machine-learned potential, ±0.5 kcal/mol)

N#CCNC(=O)OCF

ion formed: atom; deprotonation enthalpy (kcal/mol)
- N#CC[N-]C(=O)OCF: N; 338.0
- N#C[CH-]NC(=O)OCF: C; 359.2

O=CC1CC(F)CO1

- O=C[C-]1CC(F)CO1: C; 361.9

COC(=O)NC[N+](=O)[O-]

- COC(=O)[N-]C[N+](=O)[O-]: N; 344.4
- COC(=O)N[CH-][N+](=O)[O-]: C; 347.1

CSCC#CCCO

- CSCC#CCC[O-]: O; 370.1

CC(=O)Oc1cnco1

- [CH2-]C(=O)Oc1cnco1: C; 355.0

CNc1c[nH]nn1

- CNc1c[n-]nn1: N; 344.1
- C[N-]c1c[nH]nn1: N; 368.9

C#Cc1cnc(N)nc1

- C#Cc1cnc([NH-])nc1: N; 353.1
- [C-]#Cc1cnc(N)nc1: C; 367.7

COC(=O)C(C)N=[N+]=[N-]

- COC(=O)[C-](C)N=[N+]=[N-]: C; 360.5

CC(C)(C#N)CS

- CC(C)(C#N)C[S-]: S; 341.7

CC(C)(CO)C(N)=O

- CC(C)(CO)C([NH-])=O: N; 349.4